Computed proton affinities of C=CCOC(=O)C(N)C=C (gas phase, 298.15 K, ±2 kJ/mol):

ion formed	atom	proton affinity (kJ/mol)
C=CCOC(=O)C([NH3+])C=C	N	921
C=CCOC(=[OH+])C(N)C=C	O	886